Heats of reaction, calculated (gas phase, 298.15 K, ±3 kJ/mol):

reaction: type, ΔH (kJ/mol)
CC=O (acetaldehyde) + CCC1CC(C)C(=O)O1 → CCC1CC(C(C)=O)C(=O)O1 + C (methane): reverse of the exchange of groups with methane, -37.6
CCC1CC(C(C)(O)C#N)C(=O)O1 → CCC1CC(C(C)=O)C(=O)O1 + C#N (hydrogen cyanide): reverse of the addition of hydrogen cyanide to the carbonyl group, 52.2
CCC1OC(=O)C(C(C)C)C1Cl + Cl (hydrogen chloride) → CCC1CC(C(C)C)C(=O)O1 + ClCl (chlorine): reverse of the chlorination of a saturated carbon, 122.7
CC (ethane) + CCC1CC(CC)C(=O)O1 → CCC1CC(C(C)C)C(=O)O1 + C (methane): reverse of the exchange of groups with methane, -16.7
CCC (propane) + CCC1CC(C)OC1=O → CCC1CC(C(C)C)OC1=O + C (methane): reverse of the exchange of groups with methane, -19.3
CCC1C(=O)OC(C(C)C)C1Cl + Cl (hydrogen chloride) → CCC1CC(C(C)C)OC1=O + ClCl (chlorine): reverse of the chlorination of a saturated carbon, 119.5
CC(Cl)C1CC(C(F)(F)F)OC1=O + Cl (hydrogen chloride) → CCC1CC(C(F)(F)F)OC1=O + ClCl (chlorine): reverse of the chlorination of a saturated carbon, 128.1
CCC1(Cl)CC(C(F)(F)F)OC1=O + Cl (hydrogen chloride) → CCC1CC(C(F)(F)F)OC1=O + ClCl (chlorine): reverse of the chlorination of a saturated carbon, 117.4